Bond strengths (calculated, isolated molecules, 298.15 K, from a machine-learned potential, ±0.5 kcal/mol)

**CCCC(C)OS(=O)(=O)O**

bond,radicals formed,bond dissociation enthalpy (kcal/mol)
O-H,CCCC(C)OS([O])(=O)=O + [H] (hydrogen atom),108.6
C-H,[CH2]C(CCC)OS(=O)(=O)O + [H] (hydrogen atom),103.2
C-H,[CH2]CCC(C)OS(=O)(=O)O + [H] (hydrogen atom),101.6
C-H,CCC[C](C)OS(=O)(=O)O + [H] (hydrogen atom),100.0
C-H,CC[CH]C(C)OS(=O)(=O)O + [H] (hydrogen atom),99.8
C-H,C[CH]CC(C)OS(=O)(=O)O + [H] (hydrogen atom),98.9
O-S,CCCC(C)O[S](=O)=O + [OH] (hydroxyl radical),93.1
C-O,C[CH]CCC + [O]S(=O)(=O)O,93.1
C-C,CCC[CH]OS(=O)(=O)O + [CH3] (methyl radical),92.2
C-C,[CH2]CC + C[CH]OS(=O)(=O)O,91.4
C-C,[CH2]C (ethyl radical) + [CH2]C(C)OS(=O)(=O)O,90.6
C-C,[CH3] (methyl radical) + [CH2]CC(C)OS(=O)(=O)O,90.2
O-S,CCCC(C)[O] + O=[S](=O)O,86.9

**CCCC(C)CSC**

bond,radicals formed,bond dissociation enthalpy (kcal/mol)
C-H,[CH2]CCC(C)CSC + [H] (hydrogen atom),101.4
C-H,[CH2]C(CCC)CSC + [H] (hydrogen atom),101.4
C-H,CC[CH]C(C)CSC + [H] (hydrogen atom),99.1
C-H,C[CH]CC(C)CSC + [H] (hydrogen atom),98.2
C-H,CCC[C](C)CSC + [H] (hydrogen atom),95.6
C-H,CCCC(C)[CH]SC + [H] (hydrogen atom),93.3
C-H,[CH2]SCC(C)CCC + [H] (hydrogen atom),93.2
C-C,[CH3] (methyl radical) + [CH2]CC(C)CSC,88.8
C-C,[CH2]C (ethyl radical) + [CH2]C(C)CSC,88.3
C-C,CCC[CH]CSC + [CH3] (methyl radical),86.7
C-C,[CH2]CC + C[CH]CSC,85.9
C-C,C[CH]CCC + [CH2]SC,80.0
C-S,[CH2]C(C)CCC + C[S],73.0
C-S,CCCC(C)C[S] + [CH3] (methyl radical),72.8

**CS(=O)(=O)c1cnc(C(N)=O)nc1**

bond,radicals formed,bond dissociation enthalpy (kcal/mol)
N-H,CS(=O)(=O)c1cnc(C([NH])=O)nc1 + [H] (hydrogen atom),115.9
C-H,CS(=O)(=O)c1[c]nc(C(N)=O)nc1 + [H] (hydrogen atom),107.5
C-H,[CH2]S(=O)(=O)c1cnc(C(N)=O)nc1 + [H] (hydrogen atom),104.5
C-N,CS(=O)(=O)c1cnc([C]=O)nc1 + [NH2] (amino radical),101.8
C-C,CS(=O)(=O)c1cn[c]nc1 + N[C]=O,96.1
C-S,C[S](=O)=O + NC(=O)c1nc[c]cn1,81.1
C-S,[CH3] (methyl radical) + NC(=O)c1ncc([S](=O)=O)cn1,73.0

**C=CCCC=NC**

bond,radicals formed,bond dissociation enthalpy (kcal/mol)
C-H,[CH]=CCCC=NC + [H] (hydrogen atom),111.5
C-H,C=[C]CCC=NC + [H] (hydrogen atom),107.6
C-C,[CH]=C (vinyl radical) + [CH2]CC=NC,101.0
C-H,C=CCC[C]=NC + [H] (hydrogen atom),96.6
C-C,[CH2]CC=C + [CH]=NC,90.2
C-H,[CH2]N=CCCC=C + [H] (hydrogen atom),89.5
C-H,C=CC[CH]C=NC + [H] (hydrogen atom),87.7
C-H,C=C[CH]CC=NC + [H] (hydrogen atom),85.5
C-N,C=CCCC=[N] + [CH3] (methyl radical),74.5
C-C,[CH2]C=C (allyl radical) + [CH2]C=NC,63.8

**CSCC=CCNC(C)=O**

bond,radicals formed,bond dissociation enthalpy (kcal/mol)
C-H,CSC[C]=CCNC(C)=O + [H] (hydrogen atom),109.6
C-H,CSCC=[C]CNC(C)=O + [H] (hydrogen atom),109.3
N-H,CSCC=CC[N]C(C)=O + [H] (hydrogen atom),108.2
C-H,[CH2]C(=O)NCC=CCSC + [H] (hydrogen atom),98.5
C-N,CSCC=CC[NH] + C[C]=O (acetyl radical),97.1
C-C,[CH]=CCSC + [CH2]NC(C)=O,95.1
C-C,[CH2]SC + [CH]=CCNC(C)=O,94.8
C-H,[CH2]SCC=CCNC(C)=O + [H] (hydrogen atom),94.2
C-C,CSCC=CCN[C]=O + [CH3] (methyl radical),88.6
C-H,CS[CH]C=CCNC(C)=O + [H] (hydrogen atom),83.0
C-H,CSCC=C[CH]NC(C)=O + [H] (hydrogen atom),81.1
C-N,[CH2]C=CCSC + CC([NH])=O,80.8
C-S,[CH3] (methyl radical) + CC(=O)NCC=CC[S],75.1
C-S,C[S] + [CH2]C=CCNC(C)=O,60.0

**O=CC(=O)CCC(=O)Cc1ccccc1**

bond,radicals formed,bond dissociation enthalpy (kcal/mol)
C-H,O=CC(=O)CCC(=O)Cc1cc[c]cc1 + [H] (hydrogen atom),113.1
C-H,O=CC(=O)CCC(=O)Cc1c[c]ccc1 + [H] (hydrogen atom),112.7
C-H,O=CC(=O)CCC(=O)Cc1[c]cccc1 + [H] (hydrogen atom),112.7
C-C,[CH2]C(=O)CCC(=O)C=O + [c]1ccccc1 (phenyl radical),97.2
C-H,O=CC(=O)C[CH]C(=O)Cc1ccccc1 + [H] (hydrogen atom),93.0
C-H,O=CC(=O)[CH]CC(=O)Cc1ccccc1 + [H] (hydrogen atom),92.3
C-H,O=[C]C(=O)CCC(=O)Cc1ccccc1 + [H] (hydrogen atom),88.9
C-C,[CH2]CC(=O)C=O + O=[C]Cc1ccccc1,86.0
C-C,O=[C]C=O + [CH2]CC(=O)Cc1ccccc1,85.3
C-H,O=CC(=O)CCC(=O)[CH]c1ccccc1 + [H] (hydrogen atom),83.7
C-C,[CH2]C(=O)C=O + [CH2]C(=O)Cc1ccccc1,79.0
C-C,[CH]=O (formyl radical) + O=[C]CCC(=O)Cc1ccccc1,73.6
C-C,O=[C]CCC(=O)C=O + [CH2]c1ccccc1 (benzyl radical),73.5

**FC(F)(F)c1csc(Cc2ccccc2)n1**

bond,radicals formed,bond dissociation enthalpy (kcal/mol)
C-F,[F] (fluorine atom) + F[C](F)c1csc(Cc2ccccc2)n1,120.6
C-H,FC(F)(F)c1[c]sc(Cc2ccccc2)n1 + [H] (hydrogen atom),119.7
C-H,FC(F)(F)c1csc(Cc2cc[c]cc2)n1 + [H] (hydrogen atom),113.0
C-H,FC(F)(F)c1csc(Cc2c[c]ccc2)n1 + [H] (hydrogen atom),112.8
C-H,FC(F)(F)c1csc(Cc2[c]cccc2)n1 + [H] (hydrogen atom),112.7
C-C,F[C](F)F + [c]1csc(Cc2ccccc2)n1,111.1
C-C,FC(F)(F)c1cs[c]n1 + [CH2]c1ccccc1 (benzyl radical),93.4
C-C,[CH2]c1nc(C(F)(F)F)cs1 + [c]1ccccc1 (phenyl radical),90.9
C-H,FC(F)(F)c1csc([CH]c2ccccc2)n1 + [H] (hydrogen atom),80.2

**CC(C)(C)c1cccc(C(=O)CS(C)(=O)=O)c1**

bond,radicals formed,bond dissociation enthalpy (kcal/mol)
C-H,CC(C)(C)c1cc[c]c(C(=O)CS(C)(=O)=O)c1 + [H] (hydrogen atom),112.8
C-H,CC(C)(C)c1c[c]cc(C(=O)CS(C)(=O)=O)c1 + [H] (hydrogen atom),112.6
C-H,CC(C)(C)c1[c]ccc(C(=O)CS(C)(=O)=O)c1 + [H] (hydrogen atom),111.6
C-H,CC(C)(C)c1[c]c(C(=O)CS(C)(=O)=O)ccc1 + [H] (hydrogen atom),110.7
C-H,[CH2]S(=O)(=O)CC(=O)c1cccc(C(C)(C)C)c1 + [H] (hydrogen atom),104.6
C-H,[CH2]C(C)(C)c1cccc(C(=O)CS(C)(=O)=O)c1 + [H] (hydrogen atom),102.6
C-C,CC(C)(C)c1c[c]ccc1 + CS(=O)(=O)C[C]=O,101.7
C-C,C[C](C)C (tert-butyl radical) + CS(=O)(=O)CC(=O)c1c[c]ccc1,99.7
C-H,CC(C)(C)c1cccc(C(=O)[CH]S(C)(=O)=O)c1 + [H] (hydrogen atom),99.0
C-C,CC(C)(C)c1cccc([C]=O)c1 + [CH2]S(C)(=O)=O,86.3
C-C,[CH3] (methyl radical) + C[C](C)c1cccc(C(=O)CS(C)(=O)=O)c1,76.0
C-S,CC(C)(C)c1cccc(C(=O)C[S](=O)=O)c1 + [CH3] (methyl radical),74.3
C-S,[CH2]C(=O)c1cccc(C(C)(C)C)c1 + C[S](=O)=O,65.9